Isomers, computed (gas phase, 298.15 K)

C11H12O3 (±0.2 kcal/mol):

{"isomer": "Cc1ccc([C@@H](O)/C=C/C(=O)O)cc1", "delta_h_relative_to_the_lowest_isomer_listed_kcal_per_mol": 0.0}
{"isomer": "Cc1ccc([C@@H](O)/C=C\\C(=O)O)cc1", "delta_h_relative_to_the_lowest_isomer_listed_kcal_per_mol": 1.2}

C7H11NO4 (±0.2 kcal/mol):

{"isomer": "CC/C=N/OC(=O)CCC(=O)O", "delta_h_relative_to_the_lowest_isomer_listed_kcal_per_mol": 0.0}
{"isomer": "CC/C=N\\OC(=O)CCC(=O)O", "delta_h_relative_to_the_lowest_isomer_listed_kcal_per_mol": 0.7}

C8H7ClN2O3 (±0.2 kcal/mol):

{"isomer": "O=[N+]([O-])C/C(=N\\O)c1ccc(Cl)cc1", "delta_h_relative_to_the_lowest_isomer_listed_kcal_per_mol": 0.0}
{"isomer": "O=[N+]([O-])C/C(=N/O)c1ccc(Cl)cc1", "delta_h_relative_to_the_lowest_isomer_listed_kcal_per_mol": 1.2}

C11H6ClF3 (±0.7 kcal/mol):

{"isomer": "FC(F)(F)c1ccc2cccc(Cl)c2c1", "delta_h_relative_to_the_lowest_isomer_listed_kcal_per_mol": 0.0}
{"isomer": "FC(F)(F)c1cccc2ccc(Cl)cc12", "delta_h_relative_to_the_lowest_isomer_listed_kcal_per_mol": 1.3}